Relaxed molecules, computed positions (nm). Atoms in no particular order

atom  x (nm)   y (nm)   z (nm)
C1    0.3107   0.1660   -0.2732
H2    0.0984   -0.0738  0.0760
C3    -0.2219  0.0133   0.0394
H4    -0.1339  0.0687   -0.1489
C5    -0.0523  -0.3053  0.1956
H6    -0.1862  0.2086   -0.0563
C7    0.0078   -0.0180  0.0990
H8    0.3391   0.3603   -0.1884
C9    0.1393   0.0308   -0.1750
C10   0.1088   0.1320   -0.0835
C11   -0.1421  0.1094   -0.0480
C12   0.1820   0.2503   -0.0897
H13   0.1604   0.3299   -0.0197
C14   0.2828   0.2683   -0.1840
H15   -0.3130  -0.0228  -0.0084
C16   -0.0017  0.1137   0.0171
H17   0.2629   -0.0320  -0.3397
C18   -0.2704  -0.1969  0.2407
H19   -0.0290  -0.3572  0.1024
H20   -0.0867  -0.3788  0.2681
C21   -0.1557  -0.1990  0.1723
H22   -0.2916  -0.2724  0.3151
C23   0.2396   0.0467   -0.2695
H24   0.0022   0.1982   0.0860
Cl25  0.4361   0.1869   -0.3909
C26   -0.1207  -0.0972  0.0675
H27   -0.1042  -0.1516  -0.0265
H28   -0.3456  -0.1213  0.2241
H29   -0.2499  0.0622   0.1332
H30   0.0410   -0.2620  0.2321
H31   0.0098   0.0049   0.2058
H32   0.0839   -0.0622  -0.1725

SMILES: C=C(C)[C@H]1CC[C@H](c2ccc(Cl)cc2)C1


atom  x (nm)   y (nm)   z (nm)
H1    -0.2152  0.1077   -0.1605
C2    0.3419   -0.0113  0.0584
C3    0.2282   0.0230   0.0381
H4    0.4425   -0.0403  0.0760
C5    0.0890   0.0604   0.0147
H6    0.0617   0.1444   0.0784
N7    -0.1811  0.0141   -0.1435
S8    -0.1743  -0.0169  0.0181
H9    -0.2351  -0.0561  -0.1919
H10   0.0022   -0.0882  0.1477
O11   -0.2499  -0.1350  0.0441
C12   -0.0038  -0.0572  0.0434
O13   -0.2009  0.1062   0.0855
H14   0.0766   0.0922   -0.0889
H15   0.0182   -0.1430  -0.0198

SMILES: C#CCCS(N)(=O)=O


atom  x (nm)   y (nm)   z (nm)
H1    0.3474   -0.2582  0.0538
Si2   0.2777   -0.1734  0.1525
C3    0.1281   -0.0936  0.0754
H4    0.2342   -0.2558  0.2668
H5    -0.3031  0.2926   -0.1461
C6    -0.1088  -0.0408  0.0793
H7    0.0349   0.0873   -0.1986
H8    -0.1191  0.2872   -0.1388
H9    -0.2053  -0.0483  0.1279
C10   0.0267   0.0360   -0.1037
C11   -0.0974  0.0286   -0.0407
C12   -0.2167  0.0942   -0.0995
C13   0.1376   -0.0243  -0.0462
H14   -0.3124  0.0554   -0.0662
H15   -0.0085  -0.1544  0.2301
H16   0.2329   -0.0180  -0.0973
C17   0.0027   -0.1007  0.1368
H18   0.3732   -0.0713  0.2004
C19   -0.2126  0.2331   -0.1464
O20   -0.2118  0.1245   -0.2390

SMILES: [SiH3]c1ccc([C@H]2CO2)cc1


atom  x (nm)   y (nm)   z (nm)
C1    0.3407   0.1226   0.2801
C2    -0.2629  -0.0888  -0.1081
C3    0.0779   0.0361   -0.0348
O4    0.1237   -0.0620  0.0479
C5    -0.0446  0.0311   -0.0890
C6    0.3119   -0.1314  0.1705
H7    0.1666   0.1757   0.1649
C8    0.4139   -0.1055  0.2610
C9    -0.3245  -0.0002  -0.2083
O10   -0.4478  -0.0446  -0.2398
C11   0.2373   0.0979   0.1902
H12   -0.1063  -0.1462  0.0159
H13   -0.4595  0.0389   -0.4294
H14   -0.6118  -0.0134  -0.3521
H15   -0.3243  -0.1715  -0.0753
C16   -0.5162  0.0352   -0.3367
H17   0.2987   -0.2290  0.1264
C18   0.4291   0.0216   0.3157
H19   0.5088   0.0415   0.3858
H20   0.3508   0.2212   0.3231
H21   0.4821   -0.1847  0.2883
C22   0.2247   -0.0291  0.1353
H23   0.1488   0.1147   -0.0575
C24   -0.1392  -0.0733  -0.0571
H25   -0.0722  0.1079   -0.1594
O26   -0.2760  0.0987   -0.2581
H27   -0.5298  0.1364   -0.2996

SMILES: COC(=O)/C=C\C=C/Oc1ccccc1


atom  x (nm)   y (nm)   z (nm)
C1    0.1007   -0.0505  0.0841
N2    0.2897   0.1243   0.1317
H3    0.0315   -0.0524  0.1683
C4    0.2074   0.0453   0.1131
H5    -0.0213  0.2088   -0.0263
H6    -0.1196  -0.1307  -0.1640
C7    -0.1724  0.0550   -0.0563
C8    0.0261   -0.0115  -0.0428
H9    0.1444   -0.1498  0.0731
C10   -0.1083  -0.0844  -0.0665
N11   -0.0502  0.1125   -0.0313
H12   0.0934   -0.0130  -0.1284
O13   -0.2831  0.0998   -0.0667
H14   -0.1382  -0.1534  0.0120

SMILES: N#CC[C@H]1CC(=O)N1


atom  x (nm)   y (nm)   z (nm)
C1    0.0050   0.0151   -0.0664
N2    0.0699   0.1265   -0.0863
C3    0.0570   0.0831   0.1322
O4    -0.2011  -0.0747  -0.1923
H5    0.0579   -0.1121  0.3414
H6    -0.0528  0.1170   -0.3345
S7    0.0899   0.1225   0.2974
O8    0.1039   0.1711   0.0417
C9    -0.0076  -0.0196  0.0702
S10   -0.0585  -0.0775  -0.2029
H11   -0.0561  -0.1054  0.1126
H12   0.0239   -0.0077  0.4808
H13   0.0997   0.0231   -0.3445
C14   0.0103   -0.0198  0.3737
O15   0.0106   -0.2027  -0.2041
H16   -0.0476  -0.0357  -0.4279
H17   -0.0959  -0.0212  0.3507
C18   -0.0088  0.0181   -0.3418

SMILES: CSc1cc(S(C)(=O)=O)no1